Bonds broken and formed, computed (isolated molecules, 298.15 K, bond dissociation enthalpies in kcal/mol, machine-learned potential, ±0.4 kcal/mol)

C=CC=NCOC + [H][H] → C=CC=N + COC; broken N-C in C=CC=NCOC 75.8, H-H in [H][H] 104.1; formed N-H in C=CC=N 91.1, C-H in COC 96.1; ΔH 179.9 - 187.2 = -7.3 kcal/mol